Conformers (computed, gas phase, atoms numbered as in the SMILES, hydrogens last, from a machine-learned potential, ±0.1 kcal/mol)

CC(C)(C)[C@@H](O)C(=O)CC=O:

conformer: shape | relative energy (kcal/mol)
1: C1-C2-C5-O6 55°; C2-C5-O6-H22 -180°; C2-C5-C7-O8 79°; C5-C7-C9-C10 -83°; C7-C9-C10-O11 30°; hydrogen bond O6-H···O11 1.99 Å | 0.00
2: C1-C2-C5-O6 173°; C2-C5-O6-H22 110°; C2-C5-C7-O8 -105°; C5-C7-C9-C10 -125°; C7-C9-C10-O11 133°; hydrogen bond O6-H···O8 1.99 Å | 0.47
3: C1-C2-C5-O6 57°; C2-C5-O6-H22 109°; C2-C5-C7-O8 -104°; C5-C7-C9-C10 123°; C7-C9-C10-O11 -135°; hydrogen bond O6-H···O8 2.01 Å | 0.82

CC(C)(C)[C@@H](O)C(=O)CF:

1: C1-C2-C5-O6 -59°; C2-C5-O6-H21 99°; C2-C5-C7-O8 -97°; C5-C7-C9-F10 12°; hydrogen bond O6-H···O8 2.06 Å | 0.00
2: C1-C2-C5-O6 -57°; C2-C5-O6-H21 94°; C2-C5-C7-O8 -89°; C5-C7-C9-F10 -172°; hydrogen bond O6-H···O8 2.15 Å | 1.74
3: C1-C2-C5-O6 -66°; C2-C5-O6-H21 -62°; C2-C5-C7-O8 73°; C5-C7-C9-F10 173° | 2.22
4: C1-C2-C5-O6 172°; C2-C5-O6-H21 64°; C2-C5-C7-O8 80°; C5-C7-C9-F10 33° | 2.46
5: C1-C2-C5-O6 178°; C2-C5-O6-H21 -156°; C2-C5-C7-O8 2°; C5-C7-C9-F10 -16° | 2.66